**Calculated enthalpies of isomers (gas phase, 298.15 K)**

**C21H32O3 (±1.4 kJ/mol)**

isomer,relative enthalpy (kJ/mol)
C#C[C@@]1([C@@H](C)[C@@H]2CCCOC2)CCC[C@]2(C(=O)O)C[C@@H](C)CC[C@@H]21,0.0
C#C[C@@]1([C@@H](C)[C@H]2CCCOC2)CCC[C@]2(C(=O)O)C[C@H](C)CC[C@@H]21,12.2
C#C[C@@]1([C@@H](C)[C@H]2CCCOC2)CCC[C@@]2(C(=O)O)C[C@@H](C)CC[C@H]21,26.6

**C10H4ClN9O4 (±1.4 kJ/mol)**

isomer,relative enthalpy (kJ/mol)
N#COc1[nH]nnc1C(=O)Oc1cnnc2c(Cl)nn(/C=N/O)c12,0.0
N#COc1[nH]nnc1C(=O)Oc1cnnc2c(Cl)nn(/C=N\O)c12,6.9

**C4H9NOS (±1.4 kJ/mol)**

isomer,relative enthalpy (kJ/mol)
CN(C)C(=O)CS,0.0
COC(=S)CCN,54.5
COCC(=N)CS,92.7
CC/C(CS)=N/O,141.7

**C5H6N2O3S (±2 kJ/mol)**

isomer,relative enthalpy (kJ/mol)
CS(=O)(=O)c1cnc(O)cn1,0.0
CS(=O)(=O)c1ncc(O)cn1,29.6

**C8H14O2S (±0.9 kJ/mol)**

isomer,relative enthalpy (kJ/mol)
CC(C)(C)/C=C/C(=O)OCS,0.0
CC(C)(C)/C=C\C(=O)OCS,22.6

**C11H6N4O3 (±1.2 kJ/mol)**

isomer,relative enthalpy (kJ/mol)
N#Cc1ccc(/C(=N/c2ccco2)[N+](=O)[O-])nc1,0.0
N#Cc1ccc(/C(=N\c2ccco2)[N+](=O)[O-])nc1,16.8

**C13H25F2NO (±1.1 kJ/mol)**

isomer,relative enthalpy (kJ/mol)
CC(C)(F)C(C)(C)[C@@H]1NCCC[C@@]1(F)CCO,0.0
CC(C)(F)C(C)(C)[C@@H]1NCCC[C@]1(F)CCO,9.0

**C9H7F3O2S (±1 kJ/mol)**

isomer,relative enthalpy (kJ/mol)
O=C(/C=C/[C@@H](O)c1cccs1)C(F)(F)F,0.0
O=C(/C=C\[C@@H](O)c1cccs1)C(F)(F)F,5.6